**Conformers, computed (gas phase, atoms numbered as in the SMILES, hydrogens last, from a machine-learned potential, ±0.1 kcal/mol)**

N#CC/C=C/C=C/C=C\C1CC1:

{"conformer": "1", "shape": "C2-C3-C4-C5 -1°; C4-C5-C6-C7 179°; C6-C7-C8-C9 -179°; C8-C9-C10-C11 -147°", "energy_above_the_lowest_kcal_per_mol": 0.00}
{"conformer": "2", "shape": "C2-C3-C4-C5 -122°; C4-C5-C6-C7 -180°; C6-C7-C8-C9 179°; C8-C9-C10-C11 76°", "energy_above_the_lowest_kcal_per_mol": 0.75}
{"conformer": "3", "shape": "C2-C3-C4-C5 124°; C4-C5-C6-C7 -180°; C6-C7-C8-C9 178°; C8-C9-C10-C11 148°", "energy_above_the_lowest_kcal_per_mol": 0.76}
{"conformer": "4", "shape": "C2-C3-C4-C5 -2°; C4-C5-C6-C7 -180°; C6-C7-C8-C9 37°; C8-C9-C10-C11 160°", "energy_above_the_lowest_kcal_per_mol": 1.25}
{"conformer": "5", "shape": "C2-C3-C4-C5 0°; C4-C5-C6-C7 -30°; C6-C7-C8-C9 179°; C8-C9-C10-C11 148°", "energy_above_the_lowest_kcal_per_mol": 3.15}

N#CC/C=C/C=C\C=C/C1CC1:

{"conformer": "1", "shape": "C2-C3-C4-C5 0°; C4-C5-C6-C7 180°; C6-C7-C8-C9 180°; C8-C9-C10-C11 147°", "energy_above_the_lowest_kcal_per_mol": 0.00}
{"conformer": "2", "shape": "C2-C3-C4-C5 109°; C4-C5-C6-C7 168°; C6-C7-C8-C9 -50°; C8-C9-C10-C11 138°", "energy_above_the_lowest_kcal_per_mol": 0.04}
{"conformer": "3", "shape": "C2-C3-C4-C5 123°; C4-C5-C6-C7 180°; C6-C7-C8-C9 180°; C8-C9-C10-C11 146°", "energy_above_the_lowest_kcal_per_mol": 0.89}
{"conformer": "4", "shape": "C2-C3-C4-C5 122°; C4-C5-C6-C7 -180°; C6-C7-C8-C9 -179°; C8-C9-C10-C11 -147°", "energy_above_the_lowest_kcal_per_mol": 0.90}
{"conformer": "5", "shape": "C2-C3-C4-C5 0°; C4-C5-C6-C7 -180°; C6-C7-C8-C9 180°; C8-C9-C10-C11 36°", "energy_above_the_lowest_kcal_per_mol": 1.33}

Cc1cccc(NC(=O)N[C@@H]2COC[C@@H]2O)c1:

{"conformer": "1", "shape": "C5-C6-N7-C8 61°; C6-N7-C8-O9 179°; N7-C8-N10-C11 -171°; C8-N10-C11-C12 -177°; C14-C15-O16-H32 -167°; hydrogen bond O16-H···O9 2.08 Å", "energy_above_the_lowest_kcal_per_mol": 0.00}
{"conformer": "2", "shape": "C5-C6-N7-C8 175°; C6-N7-C8-O9 4°; N7-C8-N10-C11 174°; C8-N10-C11-C12 -61°; C14-C15-O16-H32 -35°", "energy_above_the_lowest_kcal_per_mol": 0.70}
{"conformer": "3", "shape": "C5-C6-N7-C8 3°; C6-N7-C8-O9 1°; N7-C8-N10-C11 174°; C8-N10-C11-C12 -61°; C14-C15-O16-H32 -35°", "energy_above_the_lowest_kcal_per_mol": 0.77}
{"conformer": "4", "shape": "C5-C6-N7-C8 5°; C6-N7-C8-O9 5°; N7-C8-N10-C11 -178°; C8-N10-C11-C12 64°; C14-C15-O16-H32 -56°; hydrogen bond O16-H···O9 1.96 Å", "energy_above_the_lowest_kcal_per_mol": 1.86}
{"conformer": "5", "shape": "C5-C6-N7-C8 171°; C6-N7-C8-O9 -3°; N7-C8-N10-C11 -170°; C8-N10-C11-C12 -164°; C14-C15-O16-H32 66°", "energy_above_the_lowest_kcal_per_mol": 2.19}

N#CCCSCC(N)=O:

{"conformer": "1", "shape": "C2-C3-C4-S5 56°; C3-C4-S5-C6 67°; C4-S5-C6-C7 -76°; S5-C6-C7-N8 -38°; C6-C7-N8-H16 18°", "energy_above_the_lowest_kcal_per_mol": 0.00}
{"conformer": "2", "shape": "C2-C3-C4-S5 -66°; C3-C4-S5-C6 149°; C4-S5-C6-C7 -64°; S5-C6-C7-N8 -30°; C6-C7-N8-H16 178°", "energy_above_the_lowest_kcal_per_mol": 0.60}
{"conformer": "3", "shape": "C2-C3-C4-S5 172°; C3-C4-S5-C6 60°; C4-S5-C6-C7 49°; S5-C6-C7-N8 65°; C6-C7-N8-H16 -172°", "energy_above_the_lowest_kcal_per_mol": 0.85}
{"conformer": "4", "shape": "C2-C3-C4-S5 -56°; C3-C4-S5-C6 -56°; C4-S5-C6-C7 -53°; S5-C6-C7-N8 -78°; C6-C7-N8-H16 15°", "energy_above_the_lowest_kcal_per_mol": 0.86}
{"conformer": "5", "shape": "C2-C3-C4-S5 -172°; C3-C4-S5-C6 -87°; C4-S5-C6-C7 71°; S5-C6-C7-N8 84°; C6-C7-N8-H16 -14°", "energy_above_the_lowest_kcal_per_mol": 1.79}